Vibrations, calculated (isolated molecules, harmonic):

**O=CN(CS)COC(F)(F)F, C4H6F3NO2S**

Frequencies (harmonic, cm-1): 14, 36, 49, 64, 148, 174, 233, 281, 296, 343, 391, 441, 461, 485, 621, 629, 653, 705, 740, 813, 893, 912, 1022, 1042, 1049, 1071, 1193, 1216, 1253, 1285, 1320, 1331, 1347, 1428, 1454, 1468, 1477, 1525, 1764, 2703, 3005, 3068, 3102, 3135, 3174
Zero-point energy: 71.2 kcal/mol
Entropy at 298.15 K (vibrations below 60 cm^-1 counted as 60): 451.3 J/(mol K)
Rotational constants (GHz): 1.599, 0.480, 0.410

**C1CC[C@@H]2CC[C@@H]3C[C@H]3[C@@H]2CC1, C12H20**

Frequencies (harmonic, cm-1): 71, 123, 188, 220, 227, 246, 314, 331, 362, 374, 409, 437, 490, 507, 515, 553, 705, 766, 809, 833, 850, 858, 866, 879, 913, 939, 951, 975, 989, 1008, 1015, 1048, 1068, 1081, 1084, 1099, 1118, 1139, 1154, 1164, 1188, 1204, 1227, 1232, 1237, 1256, 1273, 1284, 1294, 1307, 1317, 1325, 1342, 1363, 1371, 1380, 1388, 1393, 1398, 1402, 1419, 1458, 1483, 1486, 1488, 1490, 1500, 1502, 1508, 1511, 3000, 3009, 3011, 3012, 3014, 3015, 3021, 3027, 3041, 3054, 3057, 3060, 3065, 3067, 3070, 3088, 3092, 3118, 3128, 3218
Zero-point energy: 187.1 kcal/mol
Entropy at 298.15 K (vibrations below 60 cm^-1 counted as 60): 416.0 J/(mol K)
Rotational constants (GHz): 1.728, 0.680, 0.535